## Calculated proton affinity by substituent (isolated molecules, 298.15 K, ±0.6 kcal/mol)

substituent: molecule | product | proton affinity (kcal/mol)
- cyano: CC(C)(C)CS(=O)(=O)NCC#N | CC(C)(C)CS(=O)(=[OH+])NCC#N | 190.5
- bromo: CC(C)(C)CS(=O)(=O)NCBr | CC(C)(C)CS(=O)(=[OH+])NCBr | 191.7
- fluoro: CC(C)(C)CS(=O)(=O)NCF | CC(C)(C)CS(=O)(=[OH+])NCF | 192.1
- chloro: CC(C)(C)CS(=O)(=O)NCCl | CC(C)(C)CS(=O)(=[OH+])NCCl | 192.2
- nitro: CC(C)(C)CS(=O)(=O)NC[N+](=O)[O-] | CC(C)(C)CS(=O)(=[OH+])NC[N+](=O)[O-] | 192.9
- trifluoromethyl: CC(C)(C)CS(=O)(=O)NCC(F)(F)F | CC(C)(C)CS(=O)(=[OH+])NCC(F)(F)F | 193.0
- ethynyl: C#CCNS(=O)(=O)CC(C)(C)C | C#CCNS(=O)(=[OH+])CC(C)(C)C | 196.8
- hydroxy: CC(C)(C)CS(=O)(=O)NCO | CC(C)(C)CS(=O)(=[OH+])NCO | 197.3
- mercapto: CC(C)(C)CS(=O)(=O)NCS | CC(C)(C)CS(=O)(=[OH+])NCS | 197.5
- methyl: CCNS(=O)(=O)CC(C)(C)C | CCNS(=O)(=[OH+])CC(C)(C)C | 197.7
- ethyl: CCCNS(=O)(=O)CC(C)(C)C | CCCNS(=O)(=[OH+])CC(C)(C)C | 198.2
- H: CNS(=O)(=O)CC(C)(C)C | CNS(=O)(=[OH+])CC(C)(C)C | 198.4
- vinyl: C=CCNS(=O)(=O)CC(C)(C)C | C=CCNS(=O)(=[OH+])CC(C)(C)C | 200.2
- methylthio: CSCNS(=O)(=O)CC(C)(C)C | CSCNS(=O)(=[OH+])CC(C)(C)C | 200.9
- tert-butyl: CC(C)(C)CNS(=O)(=O)CC(C)(C)C | CC(C)(C)CNS(=O)(=[OH+])CC(C)(C)C | 201.1
- isopropyl: CC(C)CNS(=O)(=O)CC(C)(C)C | CC(C)CNS(=O)(=[OH+])CC(C)(C)C | 201.3
- cyclopropyl: CC(C)(C)CS(=O)(=O)NCC1CC1 | CC(C)(C)CS(=O)(=[OH+])NCC1CC1 | 201.5
- methylsulfonyl: CC(C)(C)CS(=O)(=O)NCS(C)(=O)=O | CC(C)(C)CS(=O)(=[OH+])NCS(C)(=O)=O | 201.6
- phenyl: CC(C)(C)CS(=O)(=O)NCc1ccccc1 | CC(C)(C)CS(=O)(=[OH+])NCc1ccccc1 | 202.2
- methoxy: COCNS(=O)(=O)CC(C)(C)C | COCNS(=O)(=[OH+])CC(C)(C)C | 202.4
- formyl: CC(C)(C)CS(=O)(=O)NCC=O | CC(C)(C)CS(=O)(=[OH+])NCC=O | 203.1
- carboxy: CC(C)(C)CS(=O)(=O)NCC(=O)O | CC(C)(C)CS(=O)(=[OH+])NCC(=O)O | 204.7
- acetyl: CC(=O)CNS(=O)(=O)CC(C)(C)C | CC(=O)CNS(=O)(=[OH+])CC(C)(C)C | 207.4
- benzyl: CC(C)(C)CS(=O)(=O)NCCc1ccccc1 | CC(C)(C)CS(=O)(=[OH+])NCCc1ccccc1 | 207.6
- methoxycarbonyl: COC(=O)CNS(=O)(=O)CC(C)(C)C | COC(=O)CNS(=O)(=[OH+])CC(C)(C)C | 208.2
- hydroxymethyl: CC(C)(C)CS(=O)(=O)NCCO | CC(C)(C)CS(=O)(=[OH+])NCCO | 209.9

- nitro: COc1nccc([N+](=O)[O-])n1 | COc1nc([N+](=O)[O-])cc[nH+]1 | 207.1
- cyano: COc1nccc(C#N)n1 | COc1nc(C#N)cc[nH+]1 | 208.8
- trifluoromethyl: COc1nccc(C(F)(F)F)n1 | COc1nc(C(F)(F)F)cc[nH+]1 | 211.3
- methylsulfonyl: COc1nccc(S(C)(=O)=O)n1 | COc1nc(S(C)(=O)=O)cc[nH+]1 | 211.8
- carboxy: COc1nccc(C(=O)O)n1 | COc1nc(C(=O)O)cc[nH+]1 | 212.7
- formyl: COc1nccc(C=O)n1 | COc1nc(C=O)cc[nH+]1 | 214.3
- carbamoyl: COc1nccc(C(N)=O)n1 | COc1nc(C(N)=O)cc[nH+]1 | 215.8
- fluoro: COc1nccc(F)n1 | COc1nc(F)cc[nH+]1 | 215.8
- acetyl: COc1nccc(C(C)=O)n1 | COc1nc(C(C)=O)cc[nH+]1 | 216.7
- chloro: COc1nccc(Cl)n1 | COc1nc(Cl)cc[nH+]1 | 217.0
- bromo: COc1nccc(Br)n1 | COc1nc(Br)cc[nH+]1 | 217.3
- methoxycarbonyl: COC(=O)c1ccnc(OC)n1 | COC(=O)c1cc[nH+]c(OC)n1 | 218.4
- H: COc1ncccn1 | COc1nccc[nH+]1 | 219.7
- ethynyl: C#Cc1ccnc(OC)n1 | C#Cc1cc[nH+]c(OC)n1 | 220.6
- hydroxymethyl: COc1nccc(CO)n1 | COc1nc(CO)cc[nH+]1 | 222.5
- mercapto: COc1nccc(S)n1 | COc1nc(S)cc[nH+]1 | 223.0
- hydroxy: COc1nccc(O)n1 | COc1nc(O)cc[nH+]1 | 223.0
- acetoxy: COc1nccc(OC(C)=O)n1 | COc1nc(OC(C)=O)cc[nH+]1 | 223.6
- ethyl: CCc1ccnc(OC)n1 | CCc1cc[nH+]c(OC)n1 | 224.7
- vinyl: C=Cc1ccnc(OC)n1 | C=Cc1cc[nH+]c(OC)n1 | 224.8
- isopropyl: COc1nccc(C(C)C)n1 | COc1nc(C(C)C)cc[nH+]1 | 225.2
- tert-butyl: COc1nccc(C(C)(C)C)n1 | COc1nc(C(C)(C)C)cc[nH+]1 | 225.8
- benzyl: COc1nccc(Cc2ccccc2)n1 | COc1nc(Cc2ccccc2)cc[nH+]1 | 225.9
- aminomethyl: COc1nccc(CN)n1 | COc1nc(CN)cc[nH+]1 | 226.2
- methylthio: COc1nccc(SC)n1 | COc1nc(SC)cc[nH+]1 | 226.9
- methoxy: COc1ccnc(OC)n1 | COc1cc[nH+]c(OC)n1 | 227.0
- phenyl: COc1nccc(-c2ccccc2)n1 | COc1nc(-c2ccccc2)cc[nH+]1 | 227.3
- cyclopropyl: COc1nccc(C2CC2)n1 | COc1nc(C2CC2)cc[nH+]1 | 227.3
- acetamido: COc1nccc(NC(C)=O)n1 | COc1nc(NC(C)=O)cc[nH+]1 | 227.7
- amino: COc1nccc(N)n1 | COc1nc(N)cc[nH+]1 | 232.6
- dimethylamino: COc1nccc(N(C)C)n1 | COc1nc(N(C)C)cc[nH+]1 | 238.3